## Computed conformers of O=C(N[C@H]1CCCCCS1)N1CCc2ccccc21 (isolated molecules, atoms numbered as in the SMILES, hydrogens last, ±0.1 kcal/mol)

| conformer | shape | energy above the lowest (kcal/mol) |
| --- | --- | --- |
| 1 | O1-C2-N3-C4 -15°; C2-N3-C4-C5 153°; O1-C2-N11-C12 177° | 0.00 |
| 2 | O1-C2-N3-C4 -15°; C2-N3-C4-C5 147°; O1-C2-N11-C12 175° | 0.74 |
| 3 | O1-C2-N3-C4 4°; C2-N3-C4-C5 78°; O1-C2-N11-C12 -177° | 0.81 |
| 4 | O1-C2-N3-C4 -7°; C2-N3-C4-C5 78°; O1-C2-N11-C12 3° | 1.73 |
| 5 | O1-C2-N3-C4 -10°; C2-N3-C4-C5 79°; O1-C2-N11-C12 178° | 1.80 |